**Reaction energies, calculated (isolated molecules, 298.15 K, ±3 kJ/mol)**

| reaction | type | ΔH (kJ/mol) | Gibbs energy of reaction (kJ/mol) |
| --- | --- | --- | --- |
| NCCc1cccnn1 + nitric acid (O[N+](=O)[O-]) = NCCc1ccc([N+](=O)[O-])nn1 + water (O) | nitration of the aromatic ring with nitric acid | -109.3 | -105.2 |
| NCCc1cncs1 + chlorine (ClCl) = NCCc1scnc1Cl + hydrogen chloride (Cl) | chlorination of the aromatic ring | -118.9 | -116.3 |
| NCCc1nnns1 + methane (C) = ethylamine (CCN) + Cc1nnns1 | exchange of groups with methane | 15.8 | 3.6 |
| NCN1CCNC1F + chlorine (ClCl) = NCN1CCNC1(F)Cl + hydrogen chloride (Cl) | chlorination of a saturated carbon | -131.0 | -129.1 |